Geometry (calculated, gas phase, Å, at the energy minimum)

**CC(=O)N[C@H](Br)CCCN, C6H13BrN2O**

Rotational constants (GHz): 1.020, 0.654, 0.454

23
CC(=O)N[C@H](Br)CCCN
C 2.7006 -0.1627 -1.3923
C 1.8085 0.9241 -0.8486
O 1.8246 2.0616 -1.2768
N 0.9690 0.5359 0.1569
C 0.0525 1.4321 0.7452
Br 0.9296 2.4863 2.1984
C -1.1311 0.7138 1.3600
C -2.0657 0.0339 0.3558
C -1.4633 -1.0654 -0.5131
N -0.6291 -1.9774 0.2793
H 3.7354 0.1492 -1.2714
H 2.5524 -1.1186 -0.8945
H 2.5081 -0.2711 -2.4573
H 0.9142 -0.4342 0.4372
H -0.2181 2.2034 0.0307
H -0.7521 -0.0129 2.0800
H -1.7060 1.4432 1.9274
H -2.5082 0.7840 -0.3025
H -2.8918 -0.3918 0.9315
H -0.8296 -0.6278 -1.2835
H -2.2823 -1.5791 -1.0254
H -1.1668 -2.3578 1.0491
H -0.3506 -2.7688 -0.2864

**CC(=O)N[C@H](Br)CCOC(C)=O, C7H12BrNO3**

Rotational constants (GHz): 1.034, 0.416, 0.350

24
CC(=O)N[C@H](Br)CCOC(C)=O
C 1.4266 2.3210 0.9712
C 1.4220 1.0341 0.1955
O 2.0153 0.0374 0.5606
N 0.6386 1.0394 -0.9317
C 0.4682 -0.1190 -1.7255
Br 1.4405 0.0421 -3.4414
C -0.9844 -0.4386 -2.0276
C -1.8088 -0.5177 -0.7541
O -1.1764 -1.4255 0.1588
C -0.8581 -0.9444 1.3835
C -0.0895 -1.9567 2.1714
O -1.1346 0.1662 1.7590
H 2.3903 2.4349 1.4568
H 1.2213 3.1873 0.3455
H 0.6537 2.2455 1.7357
H 0.2034 1.8986 -1.2177
H 0.9652 -0.9345 -1.2134
H -1.0213 -1.3809 -2.5718
H -1.4127 0.3294 -2.6750
H -1.9031 0.4517 -0.2730
H -2.8013 -0.9092 -0.9683
H -0.4090 -2.9659 1.9305
H -0.2065 -1.7518 3.2302
H 0.9603 -1.8432 1.9009

**CC(=O)N[C@H](Br)CC[N+](=O)[O-], C5H9BrN2O3**

Rotational constants (GHz): 0.989, 0.530, 0.394

20
CC(=O)N[C@H](Br)CC[N+](=O)[O-]
C -2.3215 -0.9818 -1.5086
C -0.8829 -0.5550 -1.6071
O -0.3635 -0.1531 -2.6251
N -0.1783 -0.6475 -0.4225
C 1.2181 -0.4500 -0.3906
Br 2.2105 -2.1405 -0.7169
C 1.7025 0.1167 0.9300
C 1.0594 1.4528 1.2491
N -0.3765 1.3140 1.6649
O -1.1472 2.1821 1.2988
O -0.6745 0.3581 2.3678
H -2.7646 -0.6789 -0.5614
H -2.3734 -2.0680 -1.5828
H -2.8739 -0.5471 -2.3344
H -0.6111 -1.1102 0.3605
H 1.4873 0.1676 -1.2413
H 2.7795 0.2624 0.8698
H 1.5119 -0.5859 1.7393
H 1.5470 1.9230 2.1006
H 1.0513 2.1412 0.4098